Geometry and vibrations (computed, isolated molecules, Å, at the energy minimum)

N#Cc1nc2ccc(C(=O)O)cc2[nH]1, C9H5N3O2:

Frequencies (harmonic, cm-1): 54, 74, 113, 140, 195, 259, 296, 318, 374, 423, 463, 494, 504, 515, 559, 591, 633, 641, 655, 709, 760, 764, 790, 850, 855, 913, 956, 986, 1011, 1097, 1149, 1184, 1218, 1249, 1307, 1314, 1380, 1394, 1436, 1471, 1526, 1557, 1623, 1675, 1796, 2295, 3214, 3214, 3230, 3666, 3778
Zero-point energy: 3.575 eV
Entropy at 298.15 K (vibrations below 60 cm^-1 counted as 60): 431.8 J/(mol K)
Rotational constants (GHz): 2.486, 0.342, 0.300

19
N#Cc1nc2ccc(C(=O)O)cc2[nH]1
H -1.10 -3.32 -3.20
C 1.32 3.17 2.63
N -0.19 1.29 2.29
H -1.91 -2.23 -0.17
H 1.23 0.19 -1.81
C -0.34 -1.08 -1.08
C -1.26 -0.66 1.13
N 1.79 4.06 3.20
C 0.77 2.09 1.88
C -1.23 -1.39 -0.04
C 0.56 -0.03 -0.99
O -1.21 -2.88 -2.35
C -0.36 0.41 1.24
O 0.43 -1.66 -3.26
C 0.52 0.71 0.19
C -0.31 -1.87 -2.34
N 1.24 1.79 0.63
H -1.94 -0.89 1.93
H 1.98 2.28 0.14

N#Cc1nc2ccc(C(N)=O)cc2[nH]1, C9H6N4O:

Frequencies (harmonic, cm-1): 53, 74, 113, 136, 194, 258, 290, 317, 370, 375, 422, 465, 493, 494, 506, 540, 589, 608, 629, 653, 709, 750, 759, 786, 845, 851, 912, 956, 975, 1011, 1099, 1106, 1153, 1205, 1248, 1310, 1312, 1367, 1390, 1435, 1470, 1524, 1556, 1622, 1630, 1675, 1756, 2295, 3195, 3213, 3219, 3600, 3666, 3733
Zero-point energy: 3.900 eV
Entropy at 298.15 K (vibrations below 60 cm^-1 counted as 60): 437.5 J/(mol K)
Rotational constants (GHz): 2.432, 0.344, 0.303

20
N#Cc1nc2ccc(C(N)=O)cc2[nH]1
N 2.53 -4.84 1.51
N 2.01 -1.91 -0.37
C 0.16 1.19 -1.20
C 1.14 -0.84 -0.46
C 1.15 0.24 -1.34
H -2.37 4.03 -0.40
H -1.67 -0.07 1.39
C 2.11 -3.85 1.09
C -0.88 0.00 0.66
O -2.96 1.84 0.54
C -1.93 2.10 -0.05
C -0.84 1.08 -0.21
H 0.13 2.01 -1.90
N 0.41 -2.11 1.20
C 1.54 -2.63 0.62
H 1.91 0.31 -2.11
H -0.77 3.61 -0.84
N -1.70 3.31 -0.62
C 0.13 -0.94 0.52
H -0.10 -2.51 1.97

N#Cc1nc2ccc(CN)cc2[nH]1, C9H8N4:

Frequencies (harmonic, cm-1): 55, 77, 117, 152, 206, 248, 255, 332, 354, 421, 430, 460, 490, 491, 572, 588, 619, 654, 705, 768, 780, 824, 850, 864, 894, 960, 973, 1007, 1013, 1072, 1147, 1161, 1183, 1213, 1247, 1296, 1309, 1341, 1380, 1427, 1437, 1470, 1508, 1525, 1559, 1625, 1660, 1677, 2292, 2997, 3055, 3176, 3209, 3214, 3508, 3598, 3667
Zero-point energy: 4.408 eV
Entropy at 298.15 K (vibrations below 60 cm^-1 counted as 60): 429.3 J/(mol K)
Rotational constants (GHz): 2.405, 0.422, 0.361

21
N#Cc1nc2ccc(CN)cc2[nH]1
H 0.84 2.91 -0.82
H -4.07 -1.51 0.12
C 4.51 -0.65 0.45
N 5.58 -1.05 0.63
C 0.97 -0.34 0.21
N 2.11 -1.06 0.48
N 2.81 0.98 -0.13
C -1.29 0.32 -0.07
C 3.16 -0.21 0.26
H 2.17 -2.01 0.79
H -0.74 -1.65 0.57
C -0.83 1.60 -0.46
C 1.43 0.93 -0.17
H -3.27 0.69 -0.74
H -1.57 2.34 -0.73
C -0.38 -0.67 0.27
N -3.09 -1.35 -0.10
C 0.51 1.93 -0.51
H -3.13 0.41 0.98
C -2.77 0.07 0.01
H -2.94 -1.67 -1.05

N#Cc1nc2ccc(N)cc2[nH]1, C8H6N4:

Frequencies (harmonic, cm-1): 81, 129, 174, 249, 280, 317, 340, 409, 432, 435, 451, 485, 567, 588, 602, 649, 661, 698, 764, 793, 825, 832, 860, 964, 966, 1011, 1112, 1149, 1183, 1250, 1256, 1306, 1362, 1387, 1437, 1482, 1535, 1566, 1632, 1664, 1688, 2288, 3181, 3188, 3215, 3571, 3670, 3674
Zero-point energy: 3.618 eV
Entropy at 298.15 K (vibrations below 60 cm^-1 counted as 60): 396.2 J/(mol K)
Rotational constants (GHz): 3.409, 0.533, 0.461

18
N#Cc1nc2ccc(N)cc2[nH]1
C 1.83 0.01 -0.41
C 0.67 -0.37 -1.07
C 1.77 0.56 0.89
H 3.11 -0.77 -1.78
C -0.53 -0.18 -0.38
C -4.02 -0.18 0.32
N -1.91 0.43 1.34
H 0.70 -0.78 -2.07
N 3.07 -0.08 -1.05
H 3.85 -0.15 -0.43
H 2.70 0.86 1.36
N -1.83 -0.44 -0.73
C -0.60 0.36 0.91
H 0.55 1.16 2.55
N -5.17 -0.31 0.24
H -2.18 -0.82 -1.59
C 0.58 0.74 1.56
C -2.60 -0.05 0.35

NC(=O)c1ccc2nc(S)[nH]c2c1, C8H7N3OS:

Frequencies (harmonic, cm-1): 54, 76, 139, 156, 175, 238, 265, 304, 334, 390, 420, 428, 440, 454, 516, 541, 600, 624, 636, 691, 749, 757, 784, 841, 842, 910, 912, 956, 966, 984, 1097, 1108, 1149, 1192, 1244, 1293, 1308, 1368, 1383, 1428, 1481, 1505, 1543, 1625, 1629, 1675, 1752, 2723, 3191, 3210, 3215, 3600, 3672, 3731
Zero-point energy: 3.924 eV
Entropy at 298.15 K (vibrations below 60 cm^-1 counted as 60): 438.5 J/(mol K)
Rotational constants (GHz): 2.446, 0.331, 0.293

20
NC(=O)c1ccc2nc(S)[nH]c2c1
C -0.12 1.26 1.15
H 1.01 4.33 -2.73
H -0.53 -0.19 2.66
H -0.21 2.11 1.81
S 1.10 3.22 -3.47
C 0.71 2.20 -2.11
H 0.84 0.33 -3.11
C 0.34 0.31 -1.03
H 0.27 -1.86 -1.21
N 0.44 2.60 -0.90
N 0.66 0.84 -2.26
C -0.31 -0.04 1.61
H -1.30 -3.65 2.64
O 0.04 -3.51 0.60
N -1.06 -2.71 2.41
C 0.15 -0.99 -0.58
H -1.66 -1.98 2.73
C -0.39 -2.55 1.22
C 0.20 1.43 -0.19
C -0.19 -1.15 0.76

NC(=O)c1ccc2nc[nH]c2c1, C8H7N3O:

Frequencies (harmonic, cm-1): 60, 105, 182, 243, 284, 338, 373, 393, 428, 459, 509, 542, 577, 619, 630, 649, 747, 755, 787, 810, 843, 885, 910, 941, 949, 970, 1096, 1106, 1107, 1146, 1212, 1260, 1302, 1328, 1369, 1387, 1416, 1481, 1526, 1544, 1623, 1628, 1676, 1752, 3190, 3208, 3214, 3253, 3600, 3680, 3733
Zero-point energy: 3.957 eV
Entropy at 298.15 K (vibrations below 60 cm^-1 counted as 60): 397.4 J/(mol K)
Rotational constants (GHz): 2.660, 0.596, 0.491

19
NC(=O)c1ccc2nc[nH]c2c1
H -2.18 0.47 -3.77
C 0.92 -0.86 1.20
N 1.73 -1.12 2.29
N 1.25 1.07 2.22
O -2.10 1.84 -1.75
H 0.62 -2.79 0.29
C 0.60 0.51 1.14
N -1.71 0.01 -3.01
H 2.49 0.22 3.74
C -0.69 0.17 -0.81
H -0.47 2.10 0.09
C -1.55 0.76 -1.88
C 1.90 0.04 2.85
C -0.20 1.05 0.15
H -0.83 -1.87 -1.48
H -1.05 -0.70 -3.24
H 1.25 2.03 2.49
C -0.39 -1.20 -0.76
C 0.41 -1.73 0.24